## Vibrations of CN(C)/C(=C/Cl)C1CC1, C7H12ClN (calculated, isolated molecules, harmonic)

Harmonic vibrations (cm^-1): 43, 115, 145, 155, 202, 240, 261, 310, 334, 355, 391, 479, 549, 624, 719, 768, 803, 826, 866, 904, 957, 986, 1060, 1078, 1086, 1089, 1126, 1128, 1179, 1191, 1208, 1230, 1251, 1309, 1359, 1426, 1443, 1471, 1472, 1494, 1507, 1510, 1512, 1529, 1648, 2964, 2978, 3084, 3090, 3132, 3146, 3151, 3156, 3164, 3234, 3248, 3252
Zero-point energy: 472 kJ/mol
Entropy at 298.15 K (vibrations below 60 cm^-1 counted as 60): 409.3 J/(mol K)
Rotational constants (GHz): 1.691, 1.115, 0.747